## Computed effects of one substituent (gas phase, 298.15 K, from a machine-learned potential, ±0.5 kcal/mol)

### Bond dissociation enthalpy

substituent      molecule                   product                            bond dissociation enthalpy (kcal/mol)
nitro            N#Cc1ccnc([N+](=O)[O-])c1  N#Cc1c[c]nc([N+](=O)[O-])c1 + [H]  109.8
vinyl            C=Cc1cc(C#N)ccn1           C=Cc1cc(C#N)c[c]n1 + [H]           107.5
trifluoromethyl  N#Cc1ccnc(C(F)(F)F)c1      N#Cc1c[c]nc(C(F)(F)F)c1 + [H]      109.1
fluoro           N#Cc1ccnc(F)c1             N#Cc1c[c]nc(F)c1 + [H]             109.6
dimethylamino    CN(C)c1cc(C#N)ccn1         CN(C)c1cc(C#N)c[c]n1 + [H]         107.2
aminomethyl      N#Cc1ccnc(CN)c1            N#Cc1c[c]nc(CN)c1 + [H]            107.8
phenyl           N#Cc1ccnc(-c2ccccc2)c1     N#Cc1c[c]nc(-c2ccccc2)c1 + [H]     107.6
chloro           N#Cc1ccnc(Cl)c1            N#Cc1c[c]nc(Cl)c1 + [H]            109.1
amino            N#Cc1ccnc(N)c1             N#Cc1c[c]nc(N)c1 + [H]             108.1
benzyl           N#Cc1ccnc(Cc2ccccc2)c1     N#Cc1c[c]nc(Cc2ccccc2)c1 + [H]     107.9
methylsulfonyl   CS(=O)(=O)c1cc(C#N)ccn1    CS(=O)(=O)c1cc(C#N)c[c]n1 + [H]    109.4
ethyl            CCc1cc(C#N)ccn1            CCc1cc(C#N)c[c]n1 + [H]            107.6

### Deprotonation enthalpy

substituent        molecule            product                deprotonation enthalpy (kcal/mol)
hydroxymethyl      NCC(O)CCO           NCC([O-])CCO           359.2
dimethylamino      CN(C)CC(O)CN        CN(C)CC([O-])CN        370.3
cyano              N#CCC(O)CN          N#CCC([O-])CN          358.7
chloro             NCC(O)CCl           NCC([O-])CCl           361.1
hydroxy            NCC(O)CO            NCC([O-])CO            361.0
carbamoyl          NCC(O)CC(N)=O       NCC([O-])CC(N)=O       352.0
bromo              NCC(O)CBr           NCC([O-])CBr           359.3
methylsulfonyloxy  CS(=O)(=O)OCC(O)CN  CS(=O)(=O)OCC([O-])CN  363.1
acetyl             CC(=O)CC(O)CN       CC(=O)CC([O-])CN       361.3
methylsulfonyl     CS(=O)(=O)CC(O)CN   CS(=O)(=O)CC([O-])CN   361.9
amino              NCC(O)CN            NCC([O-])CN            366.3
fluoro             NCC(O)CF            NCC([O-])CF            364.4

substituent     molecule                  product                       deprotonation enthalpy (kcal/mol)
benzyl          C=CC(N)C(=O)OCCc1ccccc1   C=CC([NH-])C(=O)OCCc1ccccc1   378.7
methylsulfonyl  C=CC(N)C(=O)OCS(C)(=O)=O  C=CC([NH-])C(=O)OCS(C)(=O)=O  376.9
ethyl           C=CC(N)C(=O)OCCC          C=CC([NH-])C(=O)OCCC          384.6
aminomethyl     C=CC(N)C(=O)OCCN          C=CC([NH-])C(=O)OCCN          376.5
hydroxy         C=CC(N)C(=O)OCO           C=CC([NH-])C(=O)OCO           380.5
isopropyl       C=CC(N)C(=O)OCC(C)C       C=CC([NH-])C(=O)OCC(C)C       383.5
chloro          C=CC(N)C(=O)OCCl          C=CC([NH-])C(=O)OCCl          377.9
formyl          C=CC(N)C(=O)OCC=O         C=CC([NH-])C(=O)OCC=O         378.2
hydroxymethyl   C=CC(N)C(=O)OCCO          C=CC([NH-])C(=O)OCCO          368.6
acetoxy         C=CC(N)C(=O)OCOC(C)=O     C=CC([NH-])C(=O)OCOC(C)=O     377.2
fluoro          C=CC(N)C(=O)OCF           C=CC([NH-])C(=O)OCF           379.0
cyano           C=CC(N)C(=O)OCC#N         C=CC([NH-])C(=O)OCC#N         374.7